Molecules relaxed and distorted, calculated positions (Å). Atoms in the order of the SMILES, hydrogens last

## CC(=O)NN1C=CC=CC1

Relaxed:
{"atoms": ["C", "C", "O", "N", "N", "C", "C", "C", "C", "C", "H", "H", "H", "H", "H", "H", "H", "H", "H", "H"],
 "positions": [[1.3, 1.36, 1.83], [1.63, 1.77, 0.42], [2.27, 2.76, 0.13], [1.18, 0.93, -0.57], [0.2, -0.02, -0.32], [0.55, -1.33, -0.67], [-0.38, -2.3, -0.7], [-1.75, -1.96, -0.36], [-2.12, -0.68, -0.3], [-1.15, 0.4, -0.67], [1.56, 0.32, 2.01], [1.86, 2.01, 2.5], [0.24, 1.47, 2.02], [1.24, 1.3, -1.51], [1.61, -1.49, -0.83], [-0.08, -3.32, -0.9], [-2.45, -2.75, -0.14], [-3.14, -0.4, -0.05], [-1.21, 0.63, -1.75], [-1.36, 1.33, -0.13]]}

1.17 eV higher:
{"atoms": ["C", "C", "O", "N", "N", "C", "C", "C", "C", "C", "H", "H", "H", "H", "H", "H", "H", "H", "H", "H"],
 "positions": [[1.3, 1.36, 1.83], [1.63, 1.77, 0.42], [2.19, 2.64, 0.17], [1.18, 0.93, -0.57], [0.2, -0.02, -0.32], [0.55, -1.33, -0.67], [-0.38, -2.3, -0.7], [-1.75, -1.96, -0.36], [-2.12, -0.68, -0.3], [-1.15, 0.4, -0.67], [1.56, 0.32, 2.01], [1.86, 2.01, 2.5], [0.24, 1.47, 2.02], [1.24, 1.3, -1.51], [1.61, -1.49, -0.83], [-0.08, -3.32, -0.9], [-2.45, -2.75, -0.14], [-3.14, -0.4, -0.05], [-1.21, 0.63, -1.75], [-1.36, 1.33, -0.13]]}

## COc1ccc(CC(=N)c2ccco2)cc1

7.48 eV higher:
{"atoms": ["C", "O", "C", "C", "C", "C", "C", "C", "N", "C", "C", "C", "C", "O", "C", "C", "H", "H", "H", "H", "H", "H", "H", "H", "H", "H", "H", "H", "H"],
 "positions": [[-3.68, -0.18, 3.11], [-2.19, -0.65, 3.24], [-1.3, -0.05, 2.28], [-0.11, -0.67, 2.47], [1.03, -0.21, 1.63], [0.85, 0.7, 0.67], [2.0, 1.33, -0.12], [1.56, 1.16, -1.57], [1.46, 2.27, -2.18], [1.37, -0.12, -2.06], [1.37, -1.3, -1.73], [1.3, -2.39, -2.89], [0.96, -1.47, -3.95], [1.13, -0.23, -3.52], [-0.55, 1.27, 0.59], [-1.55, 0.83, 1.33], [-4.0, -0.37, 1.96], [-3.66, 0.94, 3.29], [-4.2, -0.48, 3.76], [0.09, -1.33, 3.24], [1.97, -0.61, 1.81], [2.05, 2.21, 0.03], [2.95, 0.63, -0.16], [1.11, 2.0, -3.21], [1.59, -1.51, -0.82], [1.33, -3.34, -2.92], [0.75, -1.56, -5.14], [-0.72, 1.98, -0.15], [-2.5, 1.18, 1.15]]}

Relaxed:
{"atoms": ["C", "O", "C", "C", "C", "C", "C", "C", "N", "C", "C", "C", "C", "O", "C", "C", "H", "H", "H", "H", "H", "H", "H", "H", "H", "H", "H", "H", "H"],
 "positions": [[-3.59, -0.07, 3.04], [-2.29, -0.59, 3.19], [-1.34, -0.12, 2.34], [-0.05, -0.64, 2.52], [0.98, -0.21, 1.7], [0.77, 0.73, 0.69], [1.9, 1.2, -0.19], [1.55, 1.18, -1.65], [1.4, 2.29, -2.28], [1.39, -0.13, -2.27], [1.43, -1.4, -1.78], [1.18, -2.28, -2.88], [1.01, -1.47, -3.96], [1.13, -0.17, -3.61], [-0.52, 1.24, 0.53], [-1.57, 0.83, 1.34], [-4.0, -0.3, 2.05], [-3.61, 1.01, 3.2], [-4.2, -0.56, 3.8], [0.11, -1.37, 3.29], [1.97, -0.62, 1.84], [2.17, 2.23, 0.05], [2.78, 0.58, -0.01], [1.16, 2.11, -3.26], [1.59, -1.68, -0.75], [1.13, -3.35, -2.87], [0.8, -1.66, -5.0], [-0.71, 1.97, -0.24], [-2.55, 1.24, 1.19]]}

## CC(C)[C@H]1C[C@@H]1P(C)C

Relaxed:
{"atoms": ["C", "C", "C", "C", "C", "C", "P", "C", "C", "H", "H", "H", "H", "H", "H", "H", "H", "H", "H", "H", "H", "H", "H", "H", "H", "H"],
 "positions": [[0.05, 0.65, -3.19], [-0.49, 0.17, -1.85], [-0.9, -1.3, -1.91], [0.52, 0.4, -0.75], [0.62, 1.73, -0.09], [0.05, 0.55, 0.67], [1.04, -0.2, 1.99], [0.16, -1.8, 2.15], [0.31, 0.66, 3.45], [0.32, 1.7, -3.15], [0.95, 0.09, -3.46], [-0.68, 0.51, -3.98], [-1.38, 0.76, -1.6], [-1.64, -1.47, -2.69], [-1.31, -1.63, -0.96], [-0.03, -1.92, -2.13], [1.45, -0.14, -0.88], [1.6, 2.09, 0.21], [-0.08, 2.5, -0.4], [-1.03, 0.55, 0.81], [0.54, -2.35, 3.01], [-0.92, -1.67, 2.26], [0.35, -2.4, 1.26], [-0.78, 0.59, 3.45], [0.7, 0.22, 4.36], [0.6, 1.71, 3.43]]}

1.90 eV higher:
{"atoms": ["C", "C", "C", "C", "C", "C", "P", "C", "C", "H", "H", "H", "H", "H", "H", "H", "H", "H", "H", "H", "H", "H", "H", "H", "H", "H"],
 "positions": [[0.02, 0.7, -3.19], [-0.45, 0.16, -1.77], [-0.8, -1.36, -1.99], [0.48, 0.36, -0.75], [0.63, 1.73, -0.12], [0.01, 0.56, 0.68], [1.02, -0.17, 1.94], [0.11, -1.71, 2.11], [0.27, 0.65, 3.49], [0.31, 1.66, -3.16], [0.95, 0.12, -3.5], [-0.66, 0.49, -4.02], [-1.33, 0.74, -1.66], [-1.61, -1.37, -2.66], [-1.28, -1.74, -0.97], [-0.03, -1.95, -2.14], [1.47, -0.08, -0.87], [1.6, 2.0, 0.19], [-0.04, 2.48, -0.4], [-1.0, 0.61, 0.79], [0.55, -2.33, 3.01], [-0.86, -1.67, 2.22], [0.33, -2.36, 1.24], [-0.87, 0.6, 3.51], [0.68, 0.26, 4.39], [0.6, 1.69, 3.4]]}

## O=C1NC(=O)[C@H](OC(F)(F)F)[C@H]1[C@H]1CO1

Relaxed:
{"atoms": ["O", "C", "N", "C", "O", "C", "O", "C", "F", "F", "F", "C", "C", "C", "O", "H", "H", "H", "H", "H", "H"],
 "positions": [[-0.23, -2.84, -1.67], [0.18, -1.76, -1.35], [0.95, -0.93, -2.14], [1.29, 0.27, -1.54], [2.07, 1.08, -1.97], [0.48, 0.36, -0.24], [1.32, 0.77, 0.84], [1.22, 2.07, 1.21], [0.02, 2.34, 1.74], [2.14, 2.29, 2.12], [1.38, 2.91, 0.2], [-0.03, -1.06, -0.01], [-1.47, -1.19, 0.42], [-2.13, -0.23, 1.29], [-2.37, -0.23, -0.13], [1.3, -1.2, -3.04], [-0.35, 1.05, -0.39], [0.61, -1.56, 0.71], [-1.84, -2.21, 0.39], [-1.58, 0.63, 1.66], [-2.97, -0.55, 1.89]]}

10.89 eV higher:
{"atoms": ["O", "C", "N", "C", "O", "C", "O", "C", "F", "F", "F", "C", "C", "C", "O", "H", "H", "H", "H", "H", "H"],
 "positions": [[-0.18, -2.85, -1.69], [0.21, -1.69, -1.28], [0.82, -1.05, -2.12], [1.28, 0.2, -1.46], [2.13, 1.13, -1.97], [0.57, 0.31, -0.09], [1.31, 0.91, 0.77], [1.36, 2.34, 1.28], [0.21, 2.37, 1.9], [2.05, 2.2, 2.15], [1.49, 2.88, 0.11], [0.17, -0.92, 0.01], [-1.32, -1.21, 0.44], [-2.29, -0.06, 1.18], [-2.39, -0.3, -0.03], [1.31, -1.24, -2.95], [-0.29, 1.22, -0.67], [0.61, -1.37, 0.77], [-1.83, -2.13, 0.39], [-1.69, 0.55, 1.57], [-3.03, -0.53, 1.97]]}

## COC[C@H]1C=CCC[C@@H]1Br

5.10 eV higher:
{"atoms": ["C", "O", "C", "C", "C", "C", "C", "C", "C", "Br", "H", "H", "H", "H", "H", "H", "H", "H", "H", "H", "H", "H", "H"],
 "positions": [[2.13, 0.94, 2.34], [1.36, 0.45, 1.41], [1.41, 0.81, 0.16], [0.4, 0.13, -0.68], [0.33, -1.34, -0.55], [-0.72, -1.96, -0.64], [-2.22, -1.43, -0.64], [-2.13, 0.15, -1.2], [-0.93, 0.75, -0.43], [-0.92, 2.72, -0.93], [2.4, 2.03, 2.25], [3.13, 0.46, 2.14], [1.85, 0.72, 3.46], [1.68, 1.79, 0.01], [2.35, 0.22, -0.22], [0.69, 0.52, -1.85], [1.2, -1.73, -0.57], [-0.74, -3.05, -0.48], [-2.79, -1.72, -1.2], [-2.66, -1.39, 0.27], [-3.02, 0.75, -1.04], [-1.82, -0.04, -2.28], [-1.09, 0.77, 0.65]]}

Relaxed:
{"atoms": ["C", "O", "C", "C", "C", "C", "C", "C", "C", "Br", "H", "H", "H", "H", "H", "H", "H", "H", "H", "H", "H", "H", "H"],
 "positions": [[2.22, 0.95, 2.33], [1.22, 0.45, 1.47], [1.53, 0.71, 0.12], [0.41, 0.16, -0.76], [0.32, -1.34, -0.62], [-0.83, -2.02, -0.57], [-2.17, -1.36, -0.64], [-2.07, 0.08, -1.14], [-0.94, 0.79, -0.43], [-0.94, 2.68, -0.93], [2.33, 2.04, 2.21], [3.18, 0.48, 2.13], [1.91, 0.73, 3.34], [1.65, 1.78, -0.05], [2.47, 0.22, -0.15], [0.67, 0.41, -1.79], [1.26, -1.87, -0.57], [-0.8, -3.09, -0.45], [-2.84, -1.93, -1.29], [-2.63, -1.37, 0.36], [-3.01, 0.61, -0.99], [-1.86, 0.08, -2.22], [-1.09, 0.79, 0.65]]}

## Nc1ccc(/C=C/C=C\C=C\O)cc1

1.31 eV higher:
{"atoms": ["N", "C", "C", "C", "C", "C", "C", "C", "C", "C", "C", "O", "C", "C", "H", "H", "H", "H", "H", "H", "H", "H", "H", "H", "H", "H", "H"],
 "positions": [[1.81, 2.29, -4.53], [1.23, 1.45, -3.56], [1.22, 1.88, -2.18], [0.68, 1.08, -1.17], [0.26, -0.26, -1.53], [-0.32, -1.14, -0.51], [-0.42, -0.91, 0.81], [-1.05, -1.87, 1.7], [-1.23, -1.71, 3.01], [-0.92, -0.53, 3.8], [-1.2, -0.55, 5.04], [-1.0, 0.52, 5.94], [0.39, -0.71, -2.88], [0.84, 0.16, -3.77], [1.58, 1.97, -5.4], [1.77, 3.27, -4.34], [1.49, 2.94, -1.88], [0.53, 1.38, -0.19], [-0.59, -2.15, -0.83], [-0.25, 0.03, 1.26], [-1.3, -2.93, 1.28], [-1.63, -2.58, 3.57], [-0.54, 0.29, 3.23], [-1.62, -1.42, 5.61], [-0.65, 1.23, 5.45], [-0.01, -1.72, -3.03], [0.88, -0.27, -4.85]]}

Relaxed:
{"atoms": ["N", "C", "C", "C", "C", "C", "C", "C", "C", "C", "C", "O", "C", "C", "H", "H", "H", "H", "H", "H", "H", "H", "H", "H", "H", "H", "H"],
 "positions": [[1.83, 2.28, -4.5], [1.26, 1.46, -3.52], [1.17, 1.89, -2.19], [0.67, 1.05, -1.21], [0.24, -0.25, -1.51], [-0.29, -1.17, -0.51], [-0.48, -0.93, 0.8], [-1.02, -1.92, 1.7], [-1.24, -1.76, 3.03], [-0.96, -0.57, 3.8], [-1.22, -0.52, 5.12], [-0.99, 0.54, 5.94], [0.35, -0.67, -2.84], [0.85, 0.16, -3.83], [1.53, 2.07, -5.44], [1.75, 3.27, -4.3], [1.5, 2.89, -1.94], [0.61, 1.42, -0.2], [-0.57, -2.15, -0.89], [-0.22, 0.04, 1.2], [-1.28, -2.88, 1.26], [-1.65, -2.6, 3.58], [-0.54, 0.3, 3.32], [-1.63, -1.36, 5.66], [-0.62, 1.26, 5.42], [0.03, -1.67, -3.1], [0.92, -0.19, -4.85]]}